## Proton affinities, calculated (gas phase, 298.15 K, from a machine-learned potential, ±0.019 eV)

### O=[N+]([O-])CSCBr

ion formed: atom; proton affinity (eV)
O=[N+]([O-])C[SH+]CBr: S; 7.656

### O=[N+]([O-])CSCC1CC1

O=[N+]([O-])C[SH+]CC1CC1: S; 8.192

### O=[N+]([O-])CSCCO

O=[N+]([O-])CSCC[OH2+]: O; 8.523
O=[N+]([O-])C[SH+]CCO: S; 8.212

### O=[N+]([O-])CSCCl

O=[N+]([O-])C[SH+]CCl: S; 7.630

### O=[N+]([O-])CSCS

O=[N+]([O-])CSC[SH2+]: S; 8.075
O=[N+]([O-])C[SH+]CS: S; 7.887

### OCCCSCC(F)F

[OH2+]CCCSCC(F)F: O; 8.918
OCCC[SH+]CC(F)F: S; 8.787

### OCCSCCO

OCCSCC[OH2+]: O; 9.003
OCC[SH+]CCO: S; 8.853

### OCCSCCl

OCC[SH+]CCl: S; 8.505
[OH2+]CCSCCl: O; 8.366

### OCCSCF

[OH2+]CCSCF: O; 8.423
OCC[SH+]CF: S; 8.382

### OCCSCS

OCC[SH+]CS: S; 8.726
[OH2+]CCSCS: O; 8.653
OCCSC[SH2+]: S; 8.637

### OCSCC1CC1

OC[SH+]CC1CC1: S; 8.712
[OH2+]CSCC1CC1: O; 8.403

### OCSCF

OC[SH+]CF: S; 8.085
[OH2+]CSCF: O; 8.042